Reaction energies (computed, isolated molecules, 298.15 K, ±0.03 eV)

reaction	reaction enthalpy (eV)
C#Cc1nc(-c2ccccc2)cs1 + nitric acid, O[N+](=O)[O-] ⇌ C#Cc1nc(-c2ccccc2[N+](=O)[O-])cs1 + water, O	-1.088
C#Cc1nc(-c2ccccc2)cs1 + hydrogen, [H][H] ⇌ C=Cc1nc(-c2ccccc2)cs1	-1.948
C#Cc1nc(-c2ccccc2)cs1 + nitric acid, O[N+](=O)[O-] ⇌ C#Cc1nc(-c2cccc([N+](=O)[O-])c2)cs1 + water, O	-1.332
C#Cc1nc(-c2ccccc2)cs1 + chlorine, ClCl ⇌ C#Cc1nc(-c2cccc(Cl)c2)cs1 + hydrogen chloride, Cl	-1.275
C#Cc1nc(-c2ccccc2)cs1 + chlorine, ClCl ⇌ C#Cc1nc(-c2ccccc2)c(Cl)s1 + hydrogen chloride, Cl	-1.004
C#Cc1nc(-c2ccccc2)cs1 + methane, C ⇌ acetylene, C#C + Cc1nc(-c2ccccc2)cs1	0.166